Relaxed molecules, calculated positions (Å). Atoms in the order of the SMILES, hydrogens last

19
C6H9NO2Si
N 2.038 3.371 0.991
C 1.416 3.151 0.042
C 0.633 2.825 -1.146
C 0.522 1.317 -1.388
O 0.623 0.890 -2.517
C 0.259 0.474 -0.207
C 0.210 -0.859 -0.325
C -0.046 -1.796 0.797
O -0.033 -1.182 2.077
Si -1.764 -2.592 0.620
H 1.075 3.282 -2.028
H -0.375 3.224 -1.019
H 0.118 0.954 0.753
H 0.359 -1.294 -1.309
H 0.688 -2.611 0.742
H 0.833 -0.789 2.219
H -2.784 -1.535 0.727
H -1.937 -3.599 1.679
H -1.837 -3.235 -0.706

Bonds of each atom but hydrogen, with their lengths:
N1: C2 1.156
C2: N1 1.156, C3 1.460
C3: C2 1.460, C4 1.531, H11 1.087, H12 1.092
C4: C3 1.531, O5 1.211, C6 1.475
O5: C4 1.211
C6: C4 1.475, C7 1.339, H13 1.083
C7: C6 1.339, C8 1.484, H14 1.086
C8: C7 1.484, O9 1.420, Si10 1.902, H15 1.098
O9: C8 1.420, H16 0.962
Si10: C8 1.902, H17 1.473, H18 1.472, H19 1.475

Double bonds: C4=O5, C6=C7
Triple bond: N1#C2

SMILES: N#CCC(=O)/C=C/[C@@H](O)[SiH3]


18
C6H10O2
C 0.695 -2.720 0.208
C 1.232 -1.359 -0.214
C 0.249 -0.268 0.086
O -0.865 -0.156 -0.798
C 0.100 0.902 -0.792
C -0.334 2.221 -0.235
C -1.612 2.260 0.553
O 0.348 3.201 -0.441
H 0.487 -2.742 1.277
H -0.229 -2.945 -0.321
H 1.413 -3.508 -0.010
H 1.445 -1.349 -1.283
H 2.165 -1.138 0.309
H -0.020 -0.146 1.132
H 0.732 0.969 -1.670
H -2.448 2.091 -0.125
H -1.709 3.230 1.031
H -1.646 1.462 1.293

Bonds of each atom but hydrogen, with their lengths:
C1: C2 1.523, H9 1.089, H10 1.088, H11 1.088
C2: C1 1.523, C3 1.499, H12 1.090, H13 1.092
C3: C2 1.499, O4 1.427, C5 1.470, H14 1.087
O4: C3 1.427, C5 1.432
C5: C3 1.470, O4 1.432, C6 1.496, H15 1.084
C6: C5 1.496, C7 1.502, O8 1.212
C7: C6 1.502, H16 1.090, H17 1.086, H18 1.089
O8: C6 1.212

Double bond: C6=O8

SMILES: CC[C@@H]1O[C@H]1C(C)=O